Conformers, computed (isolated molecules, atoms numbered as in the SMILES, hydrogens last, ±0.004 eV)

**C(/C=C/[C@H]1CO1)=C\C1CC1**

conformer: shape, energy above the lowest (eV)
1: C7-C1-C2-C3 -179°; C2-C3-C4-C5 -66°; C1-C7-C8-C9 -144°, 0.000
2: C7-C1-C2-C3 -180°; C2-C3-C4-C5 -69°; C1-C7-C8-C9 -19°, 0.055
3: C7-C1-C2-C3 180°; C2-C3-C4-C5 36°; C1-C7-C8-C9 -15°, 0.123
4: C7-C1-C2-C3 -34°; C2-C3-C4-C5 -69°; C1-C7-C8-C9 -17°, 0.178

**C(=C/C1CC1)/C=C/[C@H]1CO1**

1: C1-C2-C3-C4 -145°; C2-C1-C6-C7 180°; C6-C7-C8-C9 -69°, 0.000
2: C1-C2-C3-C4 -55°; C2-C1-C6-C7 -179°; C6-C7-C8-C9 -67°, 0.082
3: C1-C2-C3-C4 37°; C2-C1-C6-C7 179°; C6-C7-C8-C9 -69°, 0.134
4: C1-C2-C3-C4 -134°; C2-C1-C6-C7 40°; C6-C7-C8-C9 -68°, 0.142
5: C1-C2-C3-C4 -146°; C2-C1-C6-C7 -180°; C6-C7-C8-C9 85°, 0.202

**C(/C=C\[C@H]1CO1)=C/c1ccco1**

1: C7-C1-C2-C3 -179°; C2-C3-C4-C5 148°; C1-C7-C8-C9 180°, 0.000
2: C7-C1-C2-C3 -167°; C2-C3-C4-C5 151°; C1-C7-C8-C9 22°, 0.033
3: C7-C1-C2-C3 180°; C2-C3-C4-C5 -76°; C1-C7-C8-C9 179°, 0.058
4: C7-C1-C2-C3 179°; C2-C3-C4-C5 67°; C1-C7-C8-C9 180°, 0.069
5: C7-C1-C2-C3 165°; C2-C3-C4-C5 -50°; C1-C7-C8-C9 -24°, 0.090